Conformers (computed, isolated molecules, atoms numbered as in the SMILES, hydrogens last, from a machine-learned potential, ±0.1 kcal/mol)

**O[C@H](COc1ccccc1)[C@H](O)OC(F)(F)F**

| conformer | shape | ΔE (kcal/mol) |
| --- | --- | --- |
| 1 | H18-O1-C2-C3 173°; O1-C2-C3-O4 -72°; C2-C3-O4-C5 -177°; C3-O4-C5-C6 -3°; O1-C2-C11-O12 -58° | 0.00 |
| 2 | H18-O1-C2-C3 73°; O1-C2-C3-O4 173°; C2-C3-O4-C5 -82°; C3-O4-C5-C6 0°; O1-C2-C11-O12 -176° | 0.11 |
| 3 | H18-O1-C2-C3 -46°; O1-C2-C3-O4 61°; C2-C3-O4-C5 -178°; C3-O4-C5-C6 0°; O1-C2-C11-O12 -171° | 0.27 |
| 4 | H18-O1-C2-C3 42°; O1-C2-C3-O4 -55°; C2-C3-O4-C5 -180°; C3-O4-C5-C6 0°; O1-C2-C11-O12 -40°; hydrogen bond O12-H···O1 2.08 Å | 0.31 |
| 5 | H18-O1-C2-C3 82°; O1-C2-C3-O4 177°; C2-C3-O4-C5 179°; C3-O4-C5-C6 1°; O1-C2-C11-O12 53°; hydrogen bond O1-H···O12 2.20 Å | 0.55 |

**Cc1ccc(CC(=O)CCCl)cc1**

| conformer | shape | ΔE (kcal/mol) |
| --- | --- | --- |
| 1 | C4-C5-C6-C7 -112°; C5-C6-C7-O8 -102°; C6-C7-C9-C10 -169°; C7-C9-C10-Cl11 179° | 0.00 |
| 2 | C4-C5-C6-C7 -119°; C5-C6-C7-O8 -108°; C6-C7-C9-C10 -152°; C7-C9-C10-Cl11 72° | 0.29 |
| 3 | C4-C5-C6-C7 -106°; C5-C6-C7-O8 -121°; C6-C7-C9-C10 142°; C7-C9-C10-Cl11 -69° | 0.40 |
| 4 | C4-C5-C6-C7 67°; C5-C6-C7-O8 -122°; C6-C7-C9-C10 126°; C7-C9-C10-Cl11 -67° | 0.45 |
| 5 | C4-C5-C6-C7 -106°; C5-C6-C7-O8 -110°; C6-C7-C9-C10 -117°; C7-C9-C10-Cl11 -176° | 0.71 |

**O=C1CC[C@H](C(F)F)N1**

| conformer | shape | ΔE (kcal/mol) |
| --- | --- | --- |
| 1 | C4-C5-C6-F7 68° | 0.00 |
| 2 | C4-C5-C6-F7 -175° | 1.10 |
| 3 | C4-C5-C6-F7 -53° | 1.79 |

16
O=C1CC[C@H](C(F)F)N1 conformer 1, 0.00 kcal/mol
O 0.525 -2.522 -1.339
C 0.220 -1.427 -0.928
C 0.670 -0.079 -1.470
C -0.232 0.938 -0.769
C -0.700 0.218 0.506
C 0.184 0.528 1.695
F 0.029 1.828 2.052
F -0.201 -0.229 2.755
N -0.596 -1.174 0.142
H 1.721 0.045 -1.209
H 0.595 -0.066 -2.553
H -1.102 1.157 -1.384
H 0.261 1.879 -0.539
H -1.718 0.487 0.786
H 1.243 0.341 1.513
H -0.899 -1.923 0.741

16
O=C1CC[C@H](C(F)F)N1 conformer 2, 1.10 kcal/mol
O 2.839 -0.200 0.841
C 1.655 -0.249 0.603
C 0.763 -1.479 0.617
C -0.526 -1.022 -0.065
C -0.543 0.497 0.169
C -1.197 1.263 -0.957
F -1.067 2.599 -0.724
F -0.596 1.009 -2.142
N 0.856 0.816 0.293
H 1.256 -2.312 0.126
H 0.599 -1.752 1.660
H -1.420 -1.503 0.322
H -0.465 -1.211 -1.136
H -1.099 0.751 1.078
H -2.258 1.036 -1.054
H 1.202 1.757 0.369

16
O=C1CC[C@H](C(F)F)N1 conformer 3, 1.79 kcal/mol
O 2.013 -0.681 2.106
C 1.170 -0.559 1.248
C 0.777 -1.571 0.186
C -0.125 -0.796 -0.773
C -0.665 0.366 0.077
C -0.876 1.634 -0.723
F 0.242 1.975 -1.404
F -1.857 1.410 -1.635
N 0.360 0.533 1.080
H 0.244 -2.376 0.693
H 1.661 -1.997 -0.278
H 0.463 -0.388 -1.593
H -0.931 -1.390 -1.192
H -1.633 0.114 0.521
H -1.167 2.491 -0.114
H 0.326 1.233 1.801

**OC/C(=N/O)c1ccncc1**

| conformer | shape | ΔE (kcal/mol) |
| --- | --- | --- |
| 1 | H12-O1-C2-C3 -5°; O1-C2-C3-N4 3°; C3-N4-O5-H15 177°; C2-C3-C6-C7 -129°; hydrogen bond O1-H···N4 2.03 Å | 0.00 |
| 2 | H12-O1-C2-C3 64°; O1-C2-C3-N4 -100°; C3-N4-O5-H15 -177°; C2-C3-C6-C7 -33° | 0.27 |
| 3 | H12-O1-C2-C3 -64°; O1-C2-C3-N4 120°; C3-N4-O5-H15 -176°; C2-C3-C6-C7 -42° | 1.17 |

19
OC/C(=N/O)c1ccncc1 conformer 1, 0.00 kcal/mol
O -1.710 0.945 -2.838
C -1.576 0.433 -1.541
C -0.155 0.424 -1.041
N 0.706 0.931 -1.837
O 2.010 0.905 -1.343
C 0.110 -0.131 0.304
C 0.839 0.576 1.258
C 1.009 0.018 2.517
N 0.521 -1.172 2.879
C -0.173 -1.842 1.958
C -0.410 -1.369 0.673
H -0.839 1.256 -3.106
H -2.175 1.020 -0.837
H -1.964 -0.589 -1.512
H 2.511 1.277 -2.072
H 1.266 1.539 1.025
H 1.567 0.552 3.275
H -0.560 -2.806 2.261
H -0.979 -1.968 -0.023

19
OC/C(=N/O)c1ccncc1 conformer 2, 0.27 kcal/mol
O -1.365 -1.003 -2.344
C -0.458 -1.665 -1.473
C 0.509 -0.699 -0.834
N 1.656 -0.684 -1.409
O 2.537 0.257 -0.878
C 0.057 0.132 0.304
C -1.271 0.557 0.359
C -1.697 1.296 1.455
N -0.914 1.616 2.487
C 0.350 1.191 2.433
C 0.884 0.463 1.377
H -0.850 -0.623 -3.060
H -1.071 -2.142 -0.712
H 0.114 -2.427 -2.001
H 3.304 0.157 -1.447
H -1.956 0.327 -0.444
H -2.720 1.644 1.508
H 0.974 1.448 3.280
H 1.916 0.156 1.399

19
OC/C(=N/O)c1ccncc1 conformer 3, 1.17 kcal/mol
O -0.987 -0.811 2.451
C -0.171 0.332 2.267
C -0.248 0.860 0.860
N -0.676 2.067 0.778
O -0.721 2.549 -0.531
C 0.144 -0.020 -0.264
C 1.273 -0.828 -0.156
C 1.615 -1.659 -1.216
N 0.907 -1.754 -2.343
C -0.185 -0.990 -2.430
C -0.602 -0.113 -1.438
H -1.900 -0.547 2.322
H -0.436 1.140 2.950
H 0.842 0.008 2.496
H -0.998 3.459 -0.398
H 1.889 -0.816 0.731
H 2.497 -2.282 -1.153
H -0.755 -1.081 -3.345
H -1.487 0.485 -1.580

**CN(C#C[C@]1(C#N)CCCSC1)c1nnc(S(C)(=O)=O)[nH]1**

| conformer | shape | ΔE (kcal/mol) |
| --- | --- | --- |
| 1 | C1-N2-C13-N14 6°; N15-C16-S17-C18 -64°; C4 on C5 axial; C6 on C5 equatorial | 0.00 |
| 2 | C1-N2-C13-N14 3°; N15-C16-S17-C18 -46°; C4 on C5 axial; C6 on C5 equatorial | 5.11 |
| 3 | C1-N2-C13-N14 -8°; N15-C16-S17-C18 -45°; C4 on C5 axial; C6 on C5 equatorial | 5.20 |
| 4 | C1-N2-C13-N14 -7°; N15-C16-S17-C18 30° | 6.24 |
| 5 | C1-N2-C13-N14 10°; N15-C16-S17-C18 -61° | 6.80 |

**CN(C)[C@H](COC#N)c1cc(NO)ccn1**

| conformer | shape | ΔE (kcal/mol) |
| --- | --- | --- |
| 1 | C1-N2-C4-C5 -161°; N2-C4-C5-O6 174°; C4-C5-O6-C7 -56°; N2-C4-C9-C10 -99°; C10-C11-N12-O13 -160° | 0.00 |
| 2 | C1-N2-C4-C5 74°; N2-C4-C5-O6 56°; C4-C5-O6-C7 49°; N2-C4-C9-C10 -90°; C10-C11-N12-O13 -159° | 0.11 |
| 3 | C1-N2-C4-C5 74°; N2-C4-C5-O6 59°; C4-C5-O6-C7 -89°; N2-C4-C9-C10 -88°; C10-C11-N12-O13 23° | 0.27 |
| 4 | C1-N2-C4-C5 74°; N2-C4-C5-O6 60°; C4-C5-O6-C7 -88°; N2-C4-C9-C10 -87°; C10-C11-N12-O13 160° | 0.41 |
| 5 | C1-N2-C4-C5 72°; N2-C4-C5-O6 168°; C4-C5-O6-C7 172°; N2-C4-C9-C10 -92°; C10-C11-N12-O13 25° | 0.85 |